## Enthalpies of homolysis (calculated, isolated molecules, 298.15 K, some bonds left out, from a machine-learned potential, ±0.4 kcal/mol)

### CC(C)(C)C1CCO1

bond  radicals formed           enthalpy of homolysis (kcal/mol)
C-H   [CH2]C(C)(C)C1CCO1 + [H]  102.1
C-H   CC(C)(C)C1[CH]CO1 + [H]   101.2
C-H   CC(C)(C)C1C[CH]O1 + [H]   95.1
C-H   CC(C)(C)[C]1CCO1 + [H]    94.6
C-C   [CH3] + C[C](C)C1CCO1     87.4
C-C   C[C](C)C + [CH]1CCO1      86.0

### CC1CCO1

bond  radicals formed    enthalpy of homolysis (kcal/mol)
C-H   CC1[CH]CO1 + [H]   102.0
C-H   [CH2]C1CCO1 + [H]  101.8
C-H   CC1C[CH]O1 + [H]   95.1
C-H   C[C]1CCO1 + [H]    94.2
C-C   [CH3] + [CH]1CCO1  88.6

### CCC1CCO1

bond  radicals formed      enthalpy of homolysis (kcal/mol)
C-H   CCC1[CH]CO1 + [H]    101.9
C-H   [CH2]CC1CCO1 + [H]   101.6
C-H   CCC1C[CH]O1 + [H]    95.0
C-H   CC[C]1CCO1 + [H]     94.6
C-C   [CH3] + [CH2]C1CCO1  90.0
C-C   [CH2]C + [CH]1CCO1   87.9

### COC(=O)C1CCO1

bond  radicals formed          enthalpy of homolysis (kcal/mol)
C-H   COC(=O)C1[CH]CO1 + [H]   101.9
C-H   [CH2]OC(=O)C1CCO1 + [H]  99.2
C-O   C[O] + O=[C]C1CCO1       98.9
C-H   COC(=O)C1C[CH]O1 + [H]   96.1
C-C   CO[C]=O + [CH]1CCO1      87.4
C-H   COC(=O)[C]1CCO1 + [H]    85.1

### CP(C)C1CCO1

bond  radicals formed        enthalpy of homolysis (kcal/mol)
C-H   CP(C)C1[CH]CO1 + [H]   100.3
C-H   [CH2]P(C)C1CCO1 + [H]  98.5
C-H   CP(C)C1C[CH]O1 + [H]   95.2
C-H   CP(C)[C]1CCO1 + [H]    90.9
C-P   [CH3] + C[P]C1CCO1     75.8
C-P   C[P]C + [CH]1CCO1      69.6

### CSC1CCO1

bond  radicals formed     enthalpy of homolysis (kcal/mol)
C-H   CSC1[CH]CO1 + [H]   101.0
C-H   CSC1C[CH]O1 + [H]   95.9
C-H   [CH2]SC1CCO1 + [H]  94.4
C-H   CS[C]1CCO1 + [H]    92.0
C-S   [CH3] + [S]C1CCO1   74.3
C-S   C[S] + [CH]1CCO1    72.1

### FC(F)(F)C1CCO1

bond  radicals formed          enthalpy of homolysis (kcal/mol)
C-F   [F] + F[C](F)C1CCO1      126.9
C-H   FC(F)(F)C1[CH]CO1 + [H]  103.0
C-H   FC(F)(F)C1C[CH]O1 + [H]  97.1
C-H   FC(F)(F)[C]1CCO1 + [H]   96.7
C-C   F[C](F)F + [CH]1CCO1     96.3

### FC(F)C1CCO1

bond  radicals formed       enthalpy of homolysis (kcal/mol)
C-F   [F] + F[CH]C1CCO1     119.8
C-H   FC(F)C1[CH]CO1 + [H]  102.9
C-H   F[C](F)C1CCO1 + [H]   101.9
C-H   FC(F)C1C[CH]O1 + [H]  96.8
C-H   FC(F)[C]1CCO1 + [H]   95.7
C-C   F[CH]F + [CH]1CCO1    92.2